Heats of reaction, computed (isolated molecules, 298.15 K, machine-learned potential, ±0.03 eV):

reaction	type	ΔH (eV)	ΔG (eV)	log10 K
CCc1nc[nH]n1 + chlorine, ClCl → ClCCc1nc[nH]n1 + hydrogen chloride, Cl	chlorination of a saturated carbon	-1.235	-1.208	20.4
CCc1nccnn1 + methane, C → ethane, CC + Cc1nccnn1	exchange of groups with methane	0.107	0.056	-1.0
CCc1ncnc(N)n1 + chlorine, ClCl → CC(Cl)c1ncnc(N)n1 + hydrogen chloride, Cl	chlorination of a saturated carbon	-1.222	-1.181	20.0
CCc1ncnc(O)n1 + chlorine, ClCl → Oc1ncnc(CCCl)n1 + hydrogen chloride, Cl	chlorination of a saturated carbon	-1.220	-1.186	20.1
CCc1ncncn1 + chlorine, ClCl → ClCCc1ncncn1 + hydrogen chloride, Cl	chlorination of a saturated carbon	-1.217	-1.186	20.0
CCc1ncoc1NC + chlorine, ClCl → CCc1ncoc1NCCl + hydrogen chloride, Cl	chlorination of a saturated carbon	-1.342	-1.279	21.6